# Bonds broken and formed, calculated (gas phase, 298.15 K, bond dissociation enthalpies in kJ/mol, machine-learned potential, ±2 kJ/mol)

C[Si](C)(C)C=CC1CC1CF + hydrogen chloride, Cl → C[Si](C)(C)C=CC1CC1C(F)Cl + hydrogen, [H][H]: ΔH 53.6 kJ/mol
  broken: C-H in C[Si](C)(C)C=CC1CC1CF 412.0, Cl-H in hydrogen chloride, Cl 431.1
  formed: C-Cl in C[Si](C)(C)C=CC1CC1C(F)Cl 354.1, H-H in hydrogen, [H][H] 435.4